# Bond strengths, calculated (gas phase, 298.15 K, some bonds left out, from a machine-learned potential, ±0.5 kcal/mol)

## C#CCCCCCCN

{"bond": "C-H", "radicals_formed": "[C]#CCCCCCCN + [H] (hydrogen atom)", "bond_dissociation_enthalpy_kcal_per_mol": 133.1}
{"bond": "C-C", "radicals_formed": "[C]#C + [CH2]CCCCCN", "bond_dissociation_enthalpy_kcal_per_mol": 125.7}
{"bond": "C-H", "radicals_formed": "C#CC[CH]CCCCN + [H] (hydrogen atom)", "bond_dissociation_enthalpy_kcal_per_mol": 99.4}
{"bond": "N-H", "radicals_formed": "C#CCCCCCC[NH] + [H] (hydrogen atom)", "bond_dissociation_enthalpy_kcal_per_mol": 99.3}
{"bond": "C-H", "radicals_formed": "C#CCCCC[CH]CN + [H] (hydrogen atom)", "bond_dissociation_enthalpy_kcal_per_mol": 99.1}
{"bond": "C-H", "radicals_formed": "C#CCC[CH]CCCN + [H] (hydrogen atom)", "bond_dissociation_enthalpy_kcal_per_mol": 98.4}
{"bond": "C-H", "radicals_formed": "C#CCCC[CH]CCN + [H] (hydrogen atom)", "bond_dissociation_enthalpy_kcal_per_mol": 97.8}
{"bond": "C-H", "radicals_formed": "C#CCCCCC[CH]N + [H] (hydrogen atom)", "bond_dissociation_enthalpy_kcal_per_mol": 92.1}
{"bond": "C-C", "radicals_formed": "C#CC[CH2] + [CH2]CCCN", "bond_dissociation_enthalpy_kcal_per_mol": 90.2}
{"bond": "C-C", "radicals_formed": "C#CCCC[CH2] + [CH2]CN", "bond_dissociation_enthalpy_kcal_per_mol": 89.1}
{"bond": "C-C", "radicals_formed": "C#CCC[CH2] + [CH2]CCN", "bond_dissociation_enthalpy_kcal_per_mol": 89.0}
{"bond": "C-H", "radicals_formed": "C#C[CH]CCCCCN + [H] (hydrogen atom)", "bond_dissociation_enthalpy_kcal_per_mol": 88.4}
{"bond": "C-N", "radicals_formed": "C#CCCCCC[CH2] + [NH2] (amino radical)", "bond_dissociation_enthalpy_kcal_per_mol": 85.4}
{"bond": "C-C", "radicals_formed": "C#CCCCC[CH2] + [CH2]N", "bond_dissociation_enthalpy_kcal_per_mol": 81.8}
{"bond": "C-C", "radicals_formed": "C#C[CH2] + [CH2]CCCCN", "bond_dissociation_enthalpy_kcal_per_mol": 78.7}

## COC(=O)C(N)CN

{"bond": "N-H", "radicals_formed": "COC(=O)C([NH])CN + [H] (hydrogen atom)", "bond_dissociation_enthalpy_kcal_per_mol": 100.9}
{"bond": "N-H", "radicals_formed": "COC(=O)C(N)C[NH] + [H] (hydrogen atom)", "bond_dissociation_enthalpy_kcal_per_mol": 100.5}
{"bond": "C-H", "radicals_formed": "[CH2]OC(=O)C(N)CN + [H] (hydrogen atom)", "bond_dissociation_enthalpy_kcal_per_mol": 99.6}
{"bond": "C-O", "radicals_formed": "C[O] (methoxy radical) + NCC(N)[C]=O", "bond_dissociation_enthalpy_kcal_per_mol": 99.2}
{"bond": "C-H", "radicals_formed": "COC(=O)C(N)[CH]N + [H] (hydrogen atom)", "bond_dissociation_enthalpy_kcal_per_mol": 91.2}
{"bond": "C-N", "radicals_formed": "[CH2]C(N)C(=O)OC + [NH2] (amino radical)", "bond_dissociation_enthalpy_kcal_per_mol": 87.4}
{"bond": "C-C", "radicals_formed": "CO[C]=O + N[CH]CN", "bond_dissociation_enthalpy_kcal_per_mol": 85.6}
{"bond": "C-N", "radicals_formed": "COC(=O)[CH]CN + [NH2] (amino radical)", "bond_dissociation_enthalpy_kcal_per_mol": 81.5}
{"bond": "C-H", "radicals_formed": "COC(=O)[C](N)CN + [H] (hydrogen atom)", "bond_dissociation_enthalpy_kcal_per_mol": 79.3}
{"bond": "C-C", "radicals_formed": "COC(=O)[CH]N + [CH2]N", "bond_dissociation_enthalpy_kcal_per_mol": 64.7}

## N#CCC1NC(=O)NC1=O

{"bond": "N-H", "radicals_formed": "N#CCC1NC(=O)[N]C1=O + [H] (hydrogen atom)", "bond_dissociation_enthalpy_kcal_per_mol": 120.8}
{"bond": "C-C", "radicals_formed": "[C]#N + [CH2]C1NC(=O)NC1=O", "bond_dissociation_enthalpy_kcal_per_mol": 120.0}
{"bond": "N-H", "radicals_formed": "N#CCC1[N]C(=O)NC1=O + [H] (hydrogen atom)", "bond_dissociation_enthalpy_kcal_per_mol": 109.1}
{"bond": "C-H", "radicals_formed": "N#C[CH]C1NC(=O)NC1=O + [H] (hydrogen atom)", "bond_dissociation_enthalpy_kcal_per_mol": 95.0}
{"bond": "C-H", "radicals_formed": "N#CC[C]1NC(=O)NC1=O + [H] (hydrogen atom)", "bond_dissociation_enthalpy_kcal_per_mol": 84.7}
{"bond": "C-C", "radicals_formed": "[CH2]C#N + O=C1[CH]NC(=O)N1", "bond_dissociation_enthalpy_kcal_per_mol": 67.8}

## CS(=O)(=O)CC(=O)C=[N+]=[N-]

{"bond": "C-H", "radicals_formed": "CS(=O)(=O)CC(=O)[C]=[N+]=[N-] + [H] (hydrogen atom)", "bond_dissociation_enthalpy_kcal_per_mol": 106.5}
{"bond": "C-H", "radicals_formed": "[CH2]S(=O)(=O)CC(=O)C=[N+]=[N-] + [H] (hydrogen atom)", "bond_dissociation_enthalpy_kcal_per_mol": 104.5}
{"bond": "C-H", "radicals_formed": "CS(=O)(=O)[CH]C(=O)C=[N+]=[N-] + [H] (hydrogen atom)", "bond_dissociation_enthalpy_kcal_per_mol": 99.4}
{"bond": "C-C", "radicals_formed": "CS(=O)(=O)C[C]=O + [CH]=[N+]=[N-]", "bond_dissociation_enthalpy_kcal_per_mol": 92.4}
{"bond": "C-C", "radicals_formed": "[CH2]S(C)(=O)=O + [N-]=[N+]=C[C]=O", "bond_dissociation_enthalpy_kcal_per_mol": 85.6}
{"bond": "C-S", "radicals_formed": "[CH3] (methyl radical) + [N-]=[N+]=CC(=O)C[S](=O)=O", "bond_dissociation_enthalpy_kcal_per_mol": 74.0}
{"bond": "C-S", "radicals_formed": "C[S](=O)=O + [CH2]C(=O)C=[N+]=[N-]", "bond_dissociation_enthalpy_kcal_per_mol": 66.0}